Conformers (calculated, isolated molecules, atoms numbered as in the SMILES, hydrogens last, from a machine-learned potential, ±0.1 kcal/mol):

CP(C)c1ccnc(B(O)O)n1

conformer: shape | energy above the lowest (kcal/mol)
1: C1-P2-C4-C5 158°; N7-C8-B9-O10 -180°; C8-B9-O10-H21 0°; C8-B9-O11-H22 0° | 0.00
2: C1-P2-C4-C5 -127°; N7-C8-B9-O10 180°; C8-B9-O10-H21 0°; C8-B9-O11-H22 0° | 0.38
3: C1-P2-C4-C5 -61°; N7-C8-B9-O10 0°; C8-B9-O10-H21 -180°; C8-B9-O11-H22 0°; hydrogen bond O11-H···N12 2.20 Å | 2.47

O=C(Oc1ccsc1)[C@H]1CCCC[C@@H]1C(=O)Oc1nnno1

1: O1-C2-O3-C4 1°; C2-O3-C4-C5 179°; O1-C2-C9-C10 -137°; C13-C14-C15-O16 5°; C14-C15-O17-C18 179°; C2 on C9 axial; C15 on C14 axial | 0.00
2: O1-C2-O3-C4 0°; C2-O3-C4-C5 -60°; O1-C2-C9-C10 -138°; C13-C14-C15-O16 -135°; C14-C15-O17-C18 180°; C2 on C9 axial; C15 on C14 axial | 0.43
3: O1-C2-O3-C4 1°; C2-O3-C4-C5 -57°; O1-C2-C9-C10 -133°; C13-C14-C15-O16 -127°; C14-C15-O17-C18 -180°; C2 on C9 axial; C15 on C14 axial | 0.48
4: O1-C2-O3-C4 0°; C2-O3-C4-C5 51°; O1-C2-C9-C10 -135°; C13-C14-C15-O16 -131°; C14-C15-O17-C18 -179°; C2 on C9 axial; C15 on C14 axial | 0.51
5: O1-C2-O3-C4 0°; C2-O3-C4-C5 48°; O1-C2-C9-C10 5°; C13-C14-C15-O16 -131°; C14-C15-O17-C18 180°; C2 on C9 axial; C15 on C14 axial | 1.07

O=C(Oc1ccsc1)[C@@H]1CCCC[C@@H]1C(=O)Oc1nnno1

1: O1-C2-O3-C4 0°; C2-O3-C4-C5 -175°; O1-C2-C9-C10 136°; C13-C14-C15-O16 16°; C14-C15-O17-C18 179°; C2 on C9 axial; C15 on C14 equatorial | 0.00
2: O1-C2-O3-C4 -1°; C2-O3-C4-C5 176°; O1-C2-C9-C10 123°; C13-C14-C15-O16 -85°; C14-C15-O17-C18 -177°; C2 on C9 equatorial; C15 on C14 axial | 0.31
3: O1-C2-O3-C4 1°; C2-O3-C4-C5 -171°; O1-C2-C9-C10 131°; C13-C14-C15-O16 17°; C14-C15-O17-C18 178°; C2 on C9 axial; C15 on C14 equatorial | 0.34
4: O1-C2-O3-C4 2°; C2-O3-C4-C5 54°; O1-C2-C9-C10 126°; C13-C14-C15-O16 -164°; C14-C15-O17-C18 180°; C2 on C9 axial; C15 on C14 equatorial | 0.82
5: O1-C2-O3-C4 0°; C2-O3-C4-C5 -179°; O1-C2-C9-C10 -33°; C13-C14-C15-O16 -169°; C14-C15-O17-C18 174°; C2 on C9 axial; C15 on C14 equatorial | 1.08

CSNC(=S)NCO

1: C1-S2-N3-C4 -84°; S2-N3-C4-S5 176°; N3-C4-N6-C7 -175°; C4-N6-C7-O8 68°; N6-C7-O8-H16 -70° | 0.00
2: C1-S2-N3-C4 82°; S2-N3-C4-S5 -171°; N3-C4-N6-C7 -177°; C4-N6-C7-O8 71°; N6-C7-O8-H16 -70° | 0.12
3: C1-S2-N3-C4 -78°; S2-N3-C4-S5 5°; N3-C4-N6-C7 178°; C4-N6-C7-O8 -70°; N6-C7-O8-H16 70° | 4.67
4: C1-S2-N3-C4 -79°; S2-N3-C4-S5 171°; N3-C4-N6-C7 -177°; C4-N6-C7-O8 -171°; N6-C7-O8-H16 -163° | 5.54